## Electron affinities of radicals, computed (isolated molecules, 298.15 K, machine-learned potential, ±2 kJ/mol)

radical	anion	electron affinity (kJ/mol)
CC(C)CS[CH]S(C)(=O)=O	CC(C)CS[CH-]S(C)(=O)=O	220.1
[CH2]S(=O)(=O)CSCC(C)C	[CH2-]S(=O)(=O)CSCC(C)C	236.6